Bonds broken and formed (calculated, gas phase, 298.15 K, bond dissociation enthalpies in kcal/mol, ±0.5 kcal/mol)

CSN1CCNCC1 + ClCl → CSN1CCNCC1Cl + Cl: ΔH -29.5 kcal/mol
  broken: C-H in CSN1CCNCC1 93.7, Cl-Cl in ClCl 57.8
  formed: C-Cl in CSN1CCNCC1Cl 78.0, H-Cl in Cl 103.0